# Calculated conformers (gas phase, atoms numbered as in the SMILES, hydrogens last, ±0.004 eV)

## CC(=O)Oc1cccc(C(C)C)n1

conformer,shape,energy above the lowest (eV)
1,C1-C2-O4-C5 -173°; C2-O4-C5-C6 -101°; C8-C9-C10-C11 -118°,0.000
2,C1-C2-O4-C5 -174°; C2-O4-C5-C6 -101°; C8-C9-C10-C11 -72°,0.046
3,C1-C2-O4-C5 178°; C2-O4-C5-C6 57°; C8-C9-C10-C11 -66°,0.055
4,C1-C2-O4-C5 22°; C2-O4-C5-C6 -135°; C8-C9-C10-C11 126°,0.107
5,C1-C2-O4-C5 23°; C2-O4-C5-C6 -137°; C8-C9-C10-C11 -64°,0.156

## CC(=O)Oc1cccc(Cc2ccccc2)n1

conformer,shape,energy above the lowest (eV)
1,C1-C2-O4-C5 172°; C2-O4-C5-C6 116°; C8-C9-C10-C11 -86°; C9-C10-C11-C12 -51°,0.000
2,C1-C2-O4-C5 -172°; C2-O4-C5-C6 -102°; C8-C9-C10-C11 36°; C9-C10-C11-C12 71°,0.026
3,C1-C2-O4-C5 -173°; C2-O4-C5-C6 -104°; C8-C9-C10-C11 -80°; C9-C10-C11-C12 -66°,0.028
4,C1-C2-O4-C5 179°; C2-O4-C5-C6 66°; C8-C9-C10-C11 -92°; C9-C10-C11-C12 -69°,0.035
5,C1-C2-O4-C5 -177°; C2-O4-C5-C6 -64°; C8-C9-C10-C11 -65°; C9-C10-C11-C12 115°,0.043

## CC(=O)Oc1cccc(O)n1

conformer,shape,energy above the lowest (eV)
1,C1-C2-O4-C5 -179°; C2-O4-C5-C6 -72°; C8-C9-O10-H18 180°,0.000
2,C1-C2-O4-C5 -17°; C2-O4-C5-C6 128°; C8-C9-O10-H18 178°,0.119
3,C1-C2-O4-C5 -178°; C2-O4-C5-C6 -72°; C8-C9-O10-H18 0°,0.198
4,C1-C2-O4-C5 -26°; C2-O4-C5-C6 143°; C8-C9-O10-H18 1°,0.290

## CC(=O)Oc1cccc(OC(C)=O)n1

conformer,shape,energy above the lowest (eV)
1,C1-C2-O4-C5 173°; C2-O4-C5-C6 101°; C8-C9-O10-C11 95°; C9-O10-C11-C12 173°,0.000
2,C1-C2-O4-C5 178°; C2-O4-C5-C6 73°; C8-C9-O10-C11 74°; C9-O10-C11-C12 178°,0.007
3,C1-C2-O4-C5 -170°; C2-O4-C5-C6 -121°; C8-C9-O10-C11 134°; C9-O10-C11-C12 -23°,0.053
4,C1-C2-O4-C5 22°; C2-O4-C5-C6 -138°; C8-C9-O10-C11 -61°; C9-O10-C11-C12 -180°,0.119

## CC(=O)Oc1cccc(S(C)(=O)=O)n1

conformer,shape,energy above the lowest (eV)
1,C1-C2-O4-C5 -173°; C2-O4-C5-C6 -114°; C8-C9-S10-C11 129°,0.000
2,C1-C2-O4-C5 -179°; C2-O4-C5-C6 -64°; C8-C9-S10-C11 133°,0.017
3,C1-C2-O4-C5 -178°; C2-O4-C5-C6 -54°; C8-C9-S10-C11 -132°,0.026

## CC(=O)c1cccc(C2CC2)n1

conformer,shape,energy above the lowest (eV)
1,C1-C2-C4-C5 -179°; C7-C8-C9-C10 -147°,0.000
2,C1-C2-C4-C5 -180°; C7-C8-C9-C10 34°,0.074
3,C1-C2-C4-C5 -1°; C7-C8-C9-C10 146°,0.217
4,C1-C2-C4-C5 -1°; C7-C8-C9-C10 35°,0.311